Conformers of C[P@](CO)n1cc([N+](=O)[O-])nn1 (computed, gas phase, atoms numbered as in the SMILES, hydrogens last, ±0.4 kJ/mol)

conformer: shape | energy above the lowest (kJ/mol)
1: C1-P2-C3-O4 -36°; P2-C3-O4-H18 -58°; C1-P2-N5-C6 -118°; C6-C7-N8-O9 -180°; hydrogen bond O4-H···N12 2.07 Å | 0.00
2: C1-P2-C3-O4 -42°; P2-C3-O4-H18 -176°; C1-P2-N5-C6 50°; C6-C7-N8-O9 1° | 15.99